**Bond dissociation enthalpies of CSCC=CN[N+](=O)[O-] (computed, gas phase, 298.15 K, machine-learned potential, ±2 kJ/mol)**

{"bond": "N-N", "radicals_formed": "CSCC=C[NH] + O=[N+][O-]", "bond_dissociation_enthalpy_kj_per_mol": 146}
{"bond": "C-S", "radicals_formed": "C[S] + [CH2]C=CN[N+](=O)[O-]", "bond_dissociation_enthalpy_kj_per_mol": 242}
{"bond": "C-S", "radicals_formed": "[CH3] + O=[N+]([O-])NC=CC[S]", "bond_dissociation_enthalpy_kj_per_mol": 315}
{"bond": "C-H", "radicals_formed": "CS[CH]C=CN[N+](=O)[O-] + [H]", "bond_dissociation_enthalpy_kj_per_mol": 344}
{"bond": "N-H", "radicals_formed": "CSCC=C[N][N+](=O)[O-] + [H]", "bond_dissociation_enthalpy_kj_per_mol": 363}
{"bond": "C-H", "radicals_formed": "[CH2]SCC=CN[N+](=O)[O-] + [H]", "bond_dissociation_enthalpy_kj_per_mol": 398}
{"bond": "C-C", "radicals_formed": "[CH2]SC + [CH]=CN[N+](=O)[O-]", "bond_dissociation_enthalpy_kj_per_mol": 406}
{"bond": "C-N", "radicals_formed": "[CH]=CCSC + [NH][N+](=O)[O-]", "bond_dissociation_enthalpy_kj_per_mol": 437}
{"bond": "C-H", "radicals_formed": "CSC[C]=CN[N+](=O)[O-] + [H]", "bond_dissociation_enthalpy_kj_per_mol": 459}
{"bond": "C-H", "radicals_formed": "CSCC=[C]N[N+](=O)[O-] + [H]", "bond_dissociation_enthalpy_kj_per_mol": 462}